## Computed vibrations (gas phase, harmonic)

### CN(C)C[SiH2]Cl, C3H10ClNSi

Vibrational wavenumbers, cm⁻¹: 43, 66, 138, 214, 261, 276, 371, 398, 435, 508, 548, 690, 761, 849, 868, 879, 977, 1063, 1068, 1122, 1148, 1189, 1270, 1300, 1329, 1444, 1453, 1478, 1494, 1503, 1508, 1516, 2276, 2286, 2943, 2949, 2958, 3065, 3081, 3085, 3127, 3133
Zero-point energy: 341.4 kJ/mol
Entropy at 298.15 K (vibrations below 60 cm^-1 counted as 60): 382.5 J/(mol K)
Rotational constants (GHz): 6.015, 0.924, 0.879

### O=[N+]([O-])c1ccc(C[C@@H](Cl)C(F)(F)F)cc1, C9H7ClF3NO2

Vibrational wavenumbers, cm⁻¹: 26, 40, 44, 59, 72, 132, 157, 208, 214, 272, 295, 362, 368, 402, 418, 436, 508, 529, 553, 576, 640, 641, 690, 714, 745, 772, 820, 851, 865, 872, 903, 970, 986, 997, 1036, 1071, 1122, 1134, 1159, 1186, 1199, 1223, 1240, 1292, 1314, 1333, 1340, 1353, 1387, 1404, 1450, 1491, 1537, 1588, 1652, 1657, 3062, 3105, 3123, 3179, 3196, 3235, 3236
Zero-point energy: 409.4 kJ/mol
Entropy at 298.15 K (vibrations below 60 cm^-1 counted as 60): 506.7 J/(mol K)
Rotational constants (GHz): 1.330, 0.187, 0.178

### COCC(=O)[C@@]1(O)C[C@@H](CO)[C@H](C#N)[C@H](CNc2nnon2)S1, C12H17N5O5S

Vibrational wavenumbers, cm⁻¹: 21, 40, 46, 50, 60, 68, 79, 100, 107, 126, 139, 141, 161, 174, 188, 205, 236, 240, 255, 270, 277, 296, 304, 333, 340, 366, 391, 400, 413, 425, 466, 492, 502, 517, 524, 558, 582, 625, 637, 700, 706, 756, 764, 768, 817, 826, 874, 918, 929, 952, 957, 980, 998, 1009, 1024, 1034, 1052, 1080, 1085, 1105, 1115, 1141, 1145, 1156, 1169, 1183, 1194, 1216, 1232, 1242, 1254, 1278, 1287, 1298, 1325, 1326, 1330, 1339, 1358, 1385, 1400, 1403, 1407, 1424, 1446, 1454, 1460, 1481, 1485, 1497, 1504, 1523, 1531, 1576, 1681, 1786, 2285, 2976, 3007, 3018, 3037, 3044, 3062, 3066, 3068, 3078, 3079, 3098, 3119, 3148, 3154, 3656, 3684, 3865
Zero-point energy: 813.2 kJ/mol
Entropy at 298.15 K (vibrations below 60 cm^-1 counted as 60): 674.6 J/(mol K)
Rotational constants (GHz): 0.248, 0.225, 0.130

### C=C(C)C(=O)CC(=O)c1ccc(C#N)cc1, C13H11NO2

Vibrational wavenumbers, cm⁻¹: 18, 48, 66, 70, 91, 132, 145, 175, 200, 217, 274, 309, 350, 381, 405, 410, 451, 463, 507, 546, 554, 578, 613, 644, 651, 694, 725, 756, 802, 844, 865, 882, 946, 966, 977, 996, 1008, 1018, 1036, 1049, 1074, 1109, 1133, 1190, 1205, 1222, 1275, 1303, 1320, 1343, 1371, 1420, 1436, 1457, 1481, 1485, 1502, 1544, 1608, 1656, 1681, 1715, 1741, 2282, 3051, 3086, 3119, 3142, 3150, 3155, 3205, 3206, 3217, 3219, 3249
Zero-point energy: 545.6 kJ/mol
Entropy at 298.15 K (vibrations below 60 cm^-1 counted as 60): 513.4 J/(mol K)
Rotational constants (GHz): 1.098, 0.270, 0.241

### Oc1cocc1C1CC1, C7H8O2

Vibrational wavenumbers, cm⁻¹: 50, 141, 153, 280, 306, 326, 407, 514, 597, 603, 668, 712, 738, 796, 811, 836, 880, 920, 935, 1055, 1064, 1085, 1087, 1137, 1164, 1198, 1208, 1224, 1238, 1277, 1329, 1410, 1451, 1472, 1512, 1611, 1696, 3143, 3149, 3156, 3234, 3250, 3278, 3301, 3821
Zero-point energy: 360.2 kJ/mol
Entropy at 298.15 K (vibrations below 60 cm^-1 counted as 60): 369.2 J/(mol K)
Rotational constants (GHz): 2.940, 1.390, 0.999

### OB(O)c1ccc2c(c1)CCCC2, C10H13BO2

Vibrational wavenumbers, cm⁻¹: 50, 68, 116, 125, 170, 282, 285, 314, 320, 407, 430, 437, 460, 466, 493, 547, 565, 600, 675, 679, 730, 745, 830, 846, 872, 891, 915, 946, 954, 964, 989, 1005, 1021, 1086, 1107, 1125, 1156, 1158, 1186, 1212, 1232, 1267, 1279, 1313, 1321, 1358, 1372, 1380, 1388, 1389, 1402, 1448, 1479, 1486, 1497, 1506, 1543, 1610, 1658, 3015, 3017, 3025, 3030, 3070, 3073, 3084, 3086, 3162, 3164, 3193, 3880, 3884
Zero-point energy: 573.2 kJ/mol
Entropy at 298.15 K (vibrations below 60 cm^-1 counted as 60): 440.9 J/(mol K)
Rotational constants (GHz): 1.980, 0.438, 0.364